Computed tautomers (isolated molecules, 298.15 K, machine-learned potential, ±0.5 kcal/mol)

tautomer A: tautomer B | ΔH (A to B) (kcal/mol) | ΔG (A to B) (kcal/mol)
- CN=COC(C)=O: C=C(O)OC=NC | 21.3 | 22.7
- CN=Cc1ccc(C)cc1: C=c1ccc(=CNC)cc1 | 23.5 | 24.1
- CN=Cc1ccc(N)cc1: CNC=C1C=CC(=N)C=C1 | 20.2 | 19.8
- COC(=O)CN=CB(O)O: COC(O)=CN=CB(O)O | 14.9 | 15.6
- COC(=O)CN=CC(C)(C)C: COC(O)=CN=CC(C)(C)C | 16.3 | 17.1
- COC(=O)CN=CC1CC1: COC(O)=CN=CC1CC1 | 17.4 | 17.5